A molecule relaxed and distorted: calculated positions (Å); atoms in the order of the SMILES, hydrogens last

**O=C/C=N\Cc1ccc([N+](=O)[O-])cc1**

7.95 eV higher:
atom	x (Å)	y (Å)	z (Å)
O1	-4.41	-2.90	-1.08
C2	-3.69	-2.19	-0.66
C3	-2.30	-2.56	-0.63
N4	-1.35	-1.98	-0.25
C5	-1.56	-0.66	0.06
C6	-0.06	0.03	0.38
C7	-0.09	1.48	0.24
C8	1.30	2.06	0.41
C9	2.44	1.59	0.29
N10	3.69	2.40	0.37
O11	4.63	1.51	0.30
O12	3.58	3.52	0.51
C13	2.32	0.03	0.25
C14	1.20	-0.50	0.06
H15	-3.87	-1.34	-0.37
H16	-2.14	-3.62	-1.19
H17	-1.96	-0.64	0.94
H18	-2.08	-0.02	-0.53
H19	-1.06	2.17	0.31
H20	1.27	3.24	0.38
H21	3.31	-0.27	0.28
H22	1.18	-1.74	-0.03

Relaxed:
atom	x (Å)	y (Å)	z (Å)
O1	-4.60	-2.93	-0.98
C2	-3.72	-2.18	-0.65
C3	-2.29	-2.62	-0.68
N4	-1.26	-1.94	-0.36
C5	-1.40	-0.56	0.09
C6	-0.07	0.15	0.14
C7	-0.05	1.54	0.24
C8	1.15	2.23	0.32
C9	2.33	1.50	0.30
N10	3.61	2.22	0.38
O11	4.63	1.56	0.36
O12	3.57	3.44	0.46
C13	2.35	0.12	0.20
C14	1.13	-0.55	0.12
H15	-3.94	-1.16	-0.31
H16	-2.15	-3.64	-1.01
H17	-1.84	-0.55	1.09
H18	-2.07	0.02	-0.56
H19	-0.98	2.09	0.25
H20	1.19	3.30	0.40
H21	3.29	-0.40	0.18
H22	1.11	-1.63	0.03